# Conformers, computed (isolated molecules, atoms numbered as in the SMILES, hydrogens last, ±0.4 kJ/mol)

## C#C[C@H](O)C[C@H](C(=O)c1ccccc1C(C)=O)P(C)C

conformer: shape, relative energy (kJ/mol)
- 1: C2-C3-O4-H23 54°; C2-C3-C5-C6 -57°; C3-C5-C6-C7 -63°; C5-C6-C7-O8 -34°; C6-C7-C9-C10 -36°, 0.00
- 2: C2-C3-O4-H23 -65°; C2-C3-C5-C6 50°; C3-C5-C6-C7 -171°; C5-C6-C7-O8 -37°; C6-C7-C9-C10 -37°, 0.47
- 3: C2-C3-O4-H23 41°; C2-C3-C5-C6 174°; C3-C5-C6-C7 -87°; C5-C6-C7-O8 -40°; C6-C7-C9-C10 -36°, 4.32
- 4: C2-C3-O4-H23 -64°; C2-C3-C5-C6 -180°; C3-C5-C6-C7 -75°; C5-C6-C7-O8 -40°; C6-C7-C9-C10 3°, 6.72
- 5: C2-C3-O4-H23 136°; C2-C3-C5-C6 -159°; C3-C5-C6-C7 -57°; C5-C6-C7-O8 135°; C6-C7-C9-C10 -36°; hydrogen bond O4-H···O17 1.86 Å, 8.89

## C#C[C@H](O)C[C@@H](C(=O)c1ccccc1C(C)=O)P(C)C

- 1: C2-C3-O4-H23 180°; C2-C3-C5-C6 70°; C3-C5-C6-C7 87°; C5-C6-C7-O8 64°; C6-C7-C9-C10 -41°; hydrogen bond O4-H···O17 1.90 Å, 0.00
- 2: C2-C3-O4-H23 54°; C2-C3-C5-C6 -59°; C3-C5-C6-C7 169°; C5-C6-C7-O8 37°; C6-C7-C9-C10 36°, 1.19
- 3: C2-C3-O4-H23 46°; C2-C3-C5-C6 177°; C3-C5-C6-C7 67°; C5-C6-C7-O8 40°; C6-C7-C9-C10 37°, 3.11
- 4: C2-C3-O4-H23 46°; C2-C3-C5-C6 176°; C3-C5-C6-C7 65°; C5-C6-C7-O8 23°; C6-C7-C9-C10 45°, 3.27
- 5: C2-C3-O4-H23 -48°; C2-C3-C5-C6 -60°; C3-C5-C6-C7 169°; C5-C6-C7-O8 -135°; C6-C7-C9-C10 36°, 18.80